Geometry and vibrations, computed (isolated molecules, Å, at the energy minimum)

**COC(=O)O/N=C(/c1nnn[nH]1)[C@@H](C=O)[C@@H](O)/C=N/O, C8H10N6O6**

30
C8H10N6O6
C -0.3179 -2.6158 -4.5249
O -0.3175 -2.3152 -3.1205
C 0.2156 -1.1415 -2.8286
O 0.6829 -0.3388 -3.5733
O 0.1113 -1.0281 -1.4656
N 0.7147 0.1446 -1.0183
C 0.5268 0.3006 0.2436
C 1.1881 1.5235 0.7117
N 1.4391 1.9083 1.9433
N 2.0856 3.0992 1.8473
N 2.2291 3.4372 0.6126
N 1.6722 2.4605 -0.1142
C -0.2387 -0.6745 1.0956
C 0.5333 -1.9889 1.2450
O -0.0039 -2.9869 1.6420
C -0.6993 -0.2393 2.4949
O 0.3452 -0.1315 3.4302
C -1.5560 0.9930 2.4753
N -1.8819 1.5263 1.3678
O -2.6936 2.6457 1.5686
H 0.6983 -2.6110 -4.9073
H -0.7557 -3.6029 -4.6032
H -0.9142 -1.8838 -5.0617
H 1.6716 2.4715 -1.1211
H -1.1353 -0.9256 0.5262
H 1.6026 -1.9768 0.9769
H -1.3154 -1.0676 2.8520
H 0.8584 0.6625 3.2052
H -1.8793 1.4072 3.4264
H -2.8662 2.9483 0.6742

Harmonic vibrations (cm^-1): 20, 34, 48, 52, 56, 70, 77, 95, 118, 132, 145, 170, 184, 199, 218, 224, 236, 262, 304, 334, 355, 370, 404, 418, 470, 537, 576, 595, 652, 663, 691, 728, 740, 760, 781, 786, 791, 872, 953, 970, 977, 993, 1006, 1025, 1057, 1065, 1077, 1094, 1103, 1116, 1164, 1190, 1208, 1229, 1237, 1271, 1276, 1291, 1306, 1344, 1369, 1402, 1420, 1438, 1461, 1484, 1494, 1500, 1509, 1598, 1647, 1700, 1786, 1861, 2955, 3057, 3074, 3078, 3140, 3161, 3194, 3596, 3642, 3838
Zero-point energy: 5.798 eV
Entropy at 298.15 K (vibrations below 60 cm^-1 counted as 60): 615.0 J/(mol K)
Rotational constants (GHz): 0.444, 0.230, 0.197

**COC(=O)O/N=C(\c1nnn[nH]1)[C@@H](C=O)[C@@H](O)/C=N/O, C8H10N6O6**

30
C8H10N6O6
C 1.4467 3.9691 2.7326
O 0.4020 3.1929 2.1214
C 0.8206 2.0343 1.6316
O 1.9218 1.5858 1.6450
O -0.2957 1.4521 1.0943
N 0.0132 0.2096 0.5165
C -1.0165 -0.3115 -0.0371
C -2.3640 0.2508 -0.0920
N -3.4038 -0.4147 -0.5579
N -4.4589 0.4233 -0.4594
N -4.0986 1.5605 0.0421
N -2.7886 1.4686 0.2818
C -0.8187 -1.6309 -0.7232
C -0.8447 -1.4405 -2.2315
O -0.8888 -0.3588 -2.7617
C 0.4533 -2.4035 -0.3114
O 0.2723 -3.7292 -0.7499
C 1.7210 -1.8045 -0.8565
N 2.4165 -2.5328 -1.6316
O 3.5754 -1.8875 -2.0506
H 2.2187 4.1914 2.0022
H 0.9646 4.8761 3.0747
H 1.8771 3.4210 3.5652
H -2.2662 2.2270 0.6852
H -1.6579 -2.2834 -0.4705
H -0.7956 -2.3718 -2.8134
H 0.5186 -2.3754 0.7803
H 1.0688 -3.9783 -1.2345
H 2.0199 -0.8040 -0.5653
H 3.9874 -2.5357 -2.6263

Harmonic vibrations (cm^-1): 25, 37, 44, 50, 62, 75, 81, 98, 108, 125, 140, 169, 182, 201, 214, 233, 247, 270, 293, 316, 336, 341, 385, 421, 457, 499, 550, 562, 615, 655, 684, 731, 744, 752, 765, 788, 804, 904, 927, 953, 959, 1003, 1015, 1017, 1048, 1072, 1077, 1093, 1107, 1116, 1150, 1191, 1191, 1228, 1242, 1253, 1273, 1281, 1308, 1324, 1365, 1384, 1413, 1426, 1453, 1460, 1484, 1500, 1510, 1552, 1696, 1704, 1772, 1868, 3001, 3028, 3068, 3075, 3163, 3173, 3195, 3658, 3743, 3840
Zero-point energy: 5.785 eV
Entropy at 298.15 K (vibrations below 60 cm^-1 counted as 60): 618.3 J/(mol K)
Rotational constants (GHz): 0.356, 0.272, 0.170